Computed electron affinities of radicals (isolated molecules, 298.15 K, machine-learned potential, ±0.5 kcal/mol)

radical: anion; electron affinity (kcal/mol)
C=Cc1cccc(CCC[O])c1: C=Cc1cccc(CCC[O-])c1; 50.3